Computed isomers of C8H17N3O2 (isolated molecules, 298.15 K, from a machine-learned potential, ±0.2 kcal/mol):

{"isomer": "C[C@H]1O[C@H](NN)[C@H]2[C@H]1CC[C@@H]2NO", "enthalpy_above_the_lowest_of_these_kcal_per_mol": 11.8}
{"isomer": "C[C@H]1O[C@H](NN)[C@@H]2[C@@H]1CC[C@H]2NO", "enthalpy_above_the_lowest_of_these_kcal_per_mol": 8.3}
{"isomer": "C[C@H]1O[C@H](NN)[C@@H]2[C@H]1CC[C@H]2NO", "enthalpy_above_the_lowest_of_these_kcal_per_mol": 2.3}
{"isomer": "C[C@H]1O[C@@H](NN)[C@H]2[C@@H]1CC[C@H]2NO", "enthalpy_above_the_lowest_of_these_kcal_per_mol": 0.0}